Computed geometry and vibrations (isolated molecules, Å, at the energy minimum):

CC(C)(C)[C@H](O)/C=C\c1ccc(Cl)cc1, C13H17ClO

Harmonic vibrations (cm^-1): 27, 48, 63, 97, 119, 151, 175, 207, 222, 237, 258, 266, 283, 311, 327, 348, 360, 382, 416, 422, 468, 473, 535, 593, 604, 641, 685, 724, 769, 796, 823, 849, 869, 934, 952, 954, 962, 971, 1000, 1008, 1019, 1033, 1035, 1053, 1099, 1121, 1130, 1205, 1206, 1228, 1234, 1268, 1278, 1299, 1315, 1341, 1363, 1401, 1403, 1414, 1428, 1432, 1457, 1487, 1491, 1495, 1512, 1515, 1527, 1532, 1608, 1642, 1685, 3026, 3030, 3034, 3046, 3099, 3102, 3106, 3109, 3112, 3128, 3140, 3165, 3179, 3197, 3212, 3214, 3835
Zero-point energy: 169.1 kcal/mol
Entropy at 298.15 K (vibrations below 60 cm^-1 counted as 60): 523.9 J/(mol K)
Rotational constants (GHz): 1.225, 0.216, 0.205

32
C13H17ClO
C -2.5521 1.4636 -1.1802
C -1.8333 0.1306 -1.3788
C -1.8850 -0.2477 -2.8569
C -2.5227 -0.9421 -0.5383
C -0.3843 0.2907 -0.8826
O 0.2963 1.3342 -1.5948
C 0.4083 -0.9831 -0.9163
C 1.3615 -1.3468 -0.0449
C 1.8529 -0.6052 1.1245
C 1.9218 0.7919 1.1752
C 2.3895 1.4388 2.3127
C 2.7975 0.6889 3.4070
Cl 3.3780 1.4935 4.8257
C 2.7630 -0.6989 3.3760
C 2.3001 -1.3334 2.2327
H -2.0612 2.2563 -1.7415
H -2.5593 1.7454 -0.1259
H -3.5868 1.3878 -1.5162
H -1.3962 0.5085 -3.4712
H -1.4178 -1.2129 -3.0538
H -2.9233 -0.3174 -3.1824
H -2.4545 -0.7056 0.5251
H -3.5792 -1.0025 -0.8019
H -2.0791 -1.9256 -0.6933
H -0.4392 0.6449 0.1497
H 0.7500 0.9347 -2.3400
H 0.1836 -1.6779 -1.7174
H 1.8138 -2.3229 -0.1847
H 1.6373 1.3767 0.3118
H 2.4475 2.5165 2.3488
H 3.0978 -1.2663 4.2314
H 2.2750 -2.4148 2.2008

C[C@H](c1ccncc1)[C@H]1N[C@H]2[C@@H](C[C@@H]3CCCCNC3)CO[C@]21Cl, C19H28ClN3O

Harmonic vibrations (cm^-1): 13, 18, 21, 34, 50, 64, 76, 108, 126, 135, 169, 194, 199, 219, 229, 244, 268, 273, 280, 297, 311, 351, 355, 385, 404, 422, 438, 456, 477, 509, 540, 550, 576, 583, 605, 672, 677, 684, 746, 759, 767, 800, 805, 821, 836, 843, 868, 877, 884, 894, 919, 922, 945, 959, 975, 979, 990, 1003, 1007, 1015, 1021, 1035, 1040, 1053, 1062, 1072, 1078, 1088, 1092, 1096, 1106, 1125, 1134, 1151, 1166, 1171, 1187, 1197, 1198, 1220, 1225, 1234, 1243, 1245, 1259, 1266, 1274, 1281, 1287, 1294, 1306, 1330, 1338, 1341, 1349, 1350, 1368, 1372, 1378, 1382, 1390, 1393, 1401, 1402, 1411, 1416, 1422, 1430, 1447, 1479, 1483, 1489, 1495, 1499, 1504, 1506, 1510, 1512, 1517, 1532, 1607, 1646, 2939, 2970, 3003, 3020, 3021, 3025, 3027, 3030, 3031, 3040, 3041, 3063, 3066, 3068, 3072, 3072, 3074, 3079, 3096, 3116, 3121, 3129, 3168, 3170, 3194, 3197, 3549, 3555
Zero-point energy: 285.2 kcal/mol
Entropy at 298.15 K (vibrations below 60 cm^-1 counted as 60): 653.2 J/(mol K)
Rotational constants (GHz): 0.346, 0.106, 0.086

52
C19H28ClN3O
C 3.8059 2.7921 1.3243
C 2.7898 1.6926 1.6151
C 2.9513 1.0539 2.9715
C 4.2006 0.7574 3.5136
C 4.2755 0.1215 4.7467
N 3.2107 -0.2365 5.4685
C 2.0161 0.0482 4.9442
C 1.8379 0.6792 3.7191
C 2.8706 0.6077 0.5558
N 1.7684 -0.3903 0.5779
C 1.6350 -0.3436 -0.9025
C 0.2585 0.0558 -1.4021
C -0.8726 -0.8261 -0.9002
C -2.2823 -0.3292 -1.2264
C -3.2889 -1.1870 -0.4491
C -4.7247 -1.1979 -0.9754
C -4.9422 -2.2155 -2.0950
C -4.2698 -1.8822 -3.4170
N -2.8378 -1.6286 -3.2800
C -2.5536 -0.3048 -2.7308
C 0.1913 1.5032 -0.9250
O 1.5338 2.0153 -0.9957
C 2.4392 0.9635 -0.8833
Cl 3.7457 1.1871 -2.0582
H 3.5730 3.2703 0.3745
H 3.7883 3.5483 2.1077
H 4.8194 2.3962 1.2569
H 1.7852 2.1165 1.5608
H 5.1130 1.0177 2.9953
H 5.2404 -0.1115 5.1787
H 1.1574 -0.2438 5.5357
H 0.8407 0.8732 3.3486
H 3.8659 0.1535 0.5492
H 2.0283 -1.2930 0.9509
H 2.0983 -1.1700 -1.4386
H 0.3065 0.0501 -2.4944
H -0.7717 -0.9158 0.1852
H -0.7653 -1.8310 -1.3191
H -2.3783 0.7055 -0.8770
H -2.9269 -2.2184 -0.4391
H -3.2786 -0.8498 0.5895
H -5.3924 -1.4594 -0.1528
H -5.0247 -0.1980 -1.3035
H -6.0127 -2.3241 -2.2850
H -4.5770 -3.1860 -1.7508
H -4.3995 -2.7231 -4.0989
H -4.7782 -1.0149 -3.8657
H -2.4091 -1.7114 -4.1896
H -3.3883 0.3785 -2.9357
H -1.6859 0.1122 -3.2441
H -0.4272 2.1480 -1.5443
H -0.1593 1.5445 0.1097

CCOCO[C@H]1N[C@@](Br)(/N=C/c2sc(O)nc2CF)C[C@H]1Cl, C12H16BrClFN3O3S

Harmonic vibrations (cm^-1): 10, 12, 17, 35, 40, 45, 64, 76, 78, 111, 130, 143, 156, 167, 183, 193, 207, 221, 250, 259, 277, 307, 314, 337, 341, 376, 396, 416, 443, 445, 480, 503, 532, 554, 594, 605, 621, 647, 650, 688, 723, 761, 784, 825, 866, 872, 904, 922, 980, 996, 1030, 1041, 1050, 1052, 1066, 1083, 1097, 1107, 1125, 1152, 1166, 1178, 1190, 1192, 1205, 1222, 1261, 1268, 1276, 1308, 1316, 1318, 1325, 1346, 1355, 1376, 1395, 1404, 1415, 1431, 1441, 1446, 1470, 1485, 1494, 1505, 1510, 1520, 1538, 1555, 1612, 1689, 3007, 3027, 3050, 3061, 3074, 3084, 3084, 3101, 3111, 3123, 3131, 3136, 3151, 3173, 3631, 3781
Zero-point energy: 180.5 kcal/mol
Entropy at 298.15 K (vibrations below 60 cm^-1 counted as 60): 688.0 J/(mol K)
Rotational constants (GHz): 0.272, 0.099, 0.080

38
C12H16BrClFN3O3S
C -4.0591 4.4617 1.7764
C -3.7572 3.1028 1.1979
O -2.6773 2.5393 1.9413
C -2.2807 1.2987 1.4563
O -1.6862 1.3707 0.1841
C -0.4416 2.0431 0.1843
N 0.6762 1.1855 0.4811
C 1.1891 0.5468 -0.6673
Br 3.1304 1.2498 -0.9675
N 1.1318 -0.8678 -0.5816
C 2.1581 -1.6234 -0.6178
C 1.9740 -3.0557 -0.5279
S 0.3634 -3.7052 -0.4039
C 1.0641 -5.2759 -0.3733
O 0.2653 -6.3398 -0.2784
N 2.3569 -5.3486 -0.4435
C 2.8814 -4.0795 -0.5321
C 4.3714 -4.0213 -0.6238
F 4.8386 -2.7248 -0.5996
C 0.3751 1.1137 -1.8321
C -0.0982 2.4359 -1.2509
Cl -1.4394 3.1709 -2.1390
H -4.3256 4.3817 2.8283
H -4.8886 4.9198 1.2401
H -3.1910 5.1120 1.6871
H -3.4784 3.1753 0.1454
H -4.6245 2.4388 1.2776
H -3.1310 0.6253 1.3333
H -1.5850 0.8966 2.1965
H -0.4850 2.8887 0.8687
H 0.6802 0.6560 1.3358
H 3.1672 -1.2356 -0.7174
H 0.8381 -7.1162 -0.2777
H 4.7034 -4.4874 -1.5516
H 4.8069 -4.5616 0.2162
H -0.4820 0.4585 -1.9849
H 0.9494 1.2088 -2.7460
H 0.7100 3.1619 -1.2340

O=C(CO)CCC(=O)c1ccc(F)cc1, C11H11FO3

Harmonic vibrations (cm^-1): 27, 34, 40, 79, 110, 126, 146, 213, 272, 293, 305, 336, 397, 405, 420, 422, 475, 490, 505, 564, 603, 640, 672, 719, 736, 830, 834, 842, 858, 880, 965, 981, 997, 1014, 1026, 1032, 1048, 1112, 1116, 1158, 1175, 1203, 1234, 1262, 1273, 1281, 1314, 1322, 1333, 1388, 1406, 1444, 1453, 1460, 1465, 1493, 1551, 1639, 1653, 1737, 1772, 3012, 3045, 3049, 3056, 3098, 3112, 3204, 3209, 3221, 3222, 3726
Zero-point energy: 126.6 kcal/mol
Entropy at 298.15 K (vibrations below 60 cm^-1 counted as 60): 495.9 J/(mol K)
Rotational constants (GHz): 1.815, 0.229, 0.220

26
C11H11FO3
O -2.2809 -1.7962 -0.5368
C -1.5494 -2.3639 0.2471
C -1.1762 -3.8053 0.0205
O -1.8491 -4.3458 -1.0783
C -1.0024 -1.6794 1.4750
C -0.7096 -0.2158 1.2046
C 0.4088 -0.0726 0.1930
O 0.9399 -1.0612 -0.2758
C 0.8432 1.2923 -0.2101
C 0.2174 2.4434 0.2697
C 0.6471 3.7018 -0.1317
C 1.7092 3.7816 -1.0134
F 2.1315 4.9906 -1.4033
C 2.3544 2.6599 -1.5097
C 1.9119 1.4126 -1.1021
H -1.4038 -4.3746 0.9276
H -0.0904 -3.8324 -0.1207
H -2.3245 -3.6060 -1.4789
H -1.7604 -1.7707 2.2564
H -0.1108 -2.2037 1.8161
H -0.4307 0.3055 2.1219
H -1.6010 0.2756 0.8116
H -0.6137 2.3694 0.9555
H 0.1752 4.6057 0.2226
H 3.1797 2.7772 -2.1955
H 2.3846 0.5120 -1.4654

CNc1ccc(S(=O)(=O)NC(C)C)cc1, C10H16N2O2S

Harmonic vibrations (cm^-1): 25, 33, 48, 83, 130, 142, 160, 195, 230, 235, 240, 271, 289, 311, 321, 365, 397, 407, 422, 438, 476, 497, 520, 523, 593, 596, 641, 683, 732, 822, 826, 838, 858, 902, 936, 960, 967, 983, 1020, 1029, 1084, 1123, 1131, 1156, 1165, 1180, 1180, 1188, 1202, 1213, 1303, 1330, 1333, 1352, 1364, 1381, 1407, 1424, 1434, 1450, 1471, 1494, 1495, 1497, 1510, 1511, 1519, 1533, 1559, 1628, 1654, 3009, 3032, 3036, 3058, 3086, 3105, 3114, 3132, 3143, 3144, 3174, 3204, 3205, 3218, 3553, 3637
Zero-point energy: 161.9 kcal/mol
Entropy at 298.15 K (vibrations below 60 cm^-1 counted as 60): 524.2 J/(mol K)
Rotational constants (GHz): 1.010, 0.289, 0.270

31
C10H16N2O2S
C -1.8511 0.3568 -4.6214
N -2.3350 0.6041 -3.2819
C -1.4589 0.7691 -2.2323
C -0.1112 0.4087 -2.3324
C 0.7368 0.5583 -1.2402
C 0.2518 1.0681 -0.0459
S 1.3256 1.2878 1.3185
O 2.6379 0.9205 0.8777
O 1.0966 2.5669 1.9151
N 0.7355 0.2101 2.4017
C 1.0918 -1.2088 2.2706
C 2.4265 -1.5307 2.9257
C -0.0406 -2.0440 2.8446
C -1.0919 1.4354 0.0670
C -1.9350 1.2859 -1.0122
H -2.6963 0.3671 -5.3033
H -1.3861 -0.6264 -4.6820
H -1.1226 1.1034 -4.9507
H -3.1701 1.1579 -3.2191
H 0.2830 0.0171 -3.2576
H 1.7815 0.2932 -1.3151
H 0.8055 0.5952 3.3351
H 1.1629 -1.3999 1.1979
H 2.6705 -2.5844 2.7926
H 3.2205 -0.9262 2.4949
H 2.3738 -1.3318 3.9981
H 0.1778 -3.1057 2.7363
H -0.1652 -1.8332 3.9079
H -0.9777 -1.8214 2.3387
H -1.4596 1.8401 0.9995
H -2.9770 1.5668 -0.9277

O=S(=O)(CO)NCCl, C2H6ClNO3S

Harmonic vibrations (cm^-1): 52, 78, 141, 190, 254, 260, 358, 387, 446, 462, 522, 536, 583, 693, 744, 832, 955, 1000, 1108, 1145, 1188, 1198, 1249, 1333, 1346, 1395, 1422, 1466, 1478, 1495, 3050, 3127, 3158, 3202, 3589, 3803
Zero-point energy: 63.3 kcal/mol
Entropy at 298.15 K (vibrations below 60 cm^-1 counted as 60): 393.3 J/(mol K)
Rotational constants (GHz): 2.196, 1.077, 0.880

14
C2H6ClNO3S
O -1.7057 1.4541 -0.2860
S -0.4946 0.7616 -0.5891
O 0.3605 1.1377 -1.6654
C -0.9680 -0.9485 -0.8199
O -1.7739 -1.3712 0.2376
N 0.4077 0.8279 0.7775
C 1.7826 0.4674 0.7684
Cl 2.0886 -1.3139 0.8791
H -0.0662 -1.5532 -0.8384
H -1.4634 -0.9734 -1.7932
H -2.5624 -0.8194 0.2427
H -0.1191 0.6277 1.6152
H 2.2787 0.9004 1.6279
H 2.2352 0.8029 -0.1564